# Deprotonation enthalpies, computed (isolated molecules, 298.15 K, ±2 kJ/mol)

## CC(=O)OC(CCl)c1ccco1

ion formed,atom,deprotonation enthalpy (kJ/mol)
[CH2-]C(=O)OC(CCl)c1ccco1,C,1518

## CC(=O)OC(CF)C1CCC1

ion formed,atom,deprotonation enthalpy (kJ/mol)
[CH2-]C(=O)OC(CF)C1CCC1,C,1530

## CC(=O)OC(CF)CCF

ion formed,atom,deprotonation enthalpy (kJ/mol)
[CH2-]C(=O)OC(CF)CCF,C,1521

## CC(=O)OC(CN(C)C)C(F)F

ion formed,atom,deprotonation enthalpy (kJ/mol)
[CH2-]C(=O)OC(CN(C)C)C(F)F,C,1518

## CC(=O)OC(CN(C)C)c1ccc(C#N)cc1

ion formed,atom,deprotonation enthalpy (kJ/mol)
[CH2-]C(=O)OC(CN(C)C)c1ccc(C#N)cc1,C,1507

## CC(=O)OC(CO)OC(F)(F)F

ion formed,atom,deprotonation enthalpy (kJ/mol)
[CH2-]C(=O)OC(CO)OC(F)(F)F,C,1486
CC(=O)OC(C[O-])OC(F)(F)F,O,1508